Reaction energies (computed, isolated molecules, 298.15 K, from a machine-learned potential, ±0.8 kcal/mol):

reaction: reaction enthalpy (kcal/mol) | ΔG (kcal/mol) | log10 K
CC(=O)NCNS(=O)(=O)CC(=O)O + C (methane) -> CCS(=O)(=O)NCNC(C)=O + O=CO (formic acid): 5.9 | 2.7 | -2.0
CC(=O)NCNS(=O)(=O)CC(=O)O + C (methane) -> CC(=O)NCNS(C)(=O)=O + CC(=O)O (acetic acid): -0.3 | -4.4 | 3.2
CCC=CC=CN + [H][H] (hydrogen) -> CCCCC=CN: -23.5 | -14.6 | 10.7
CCC=CC=CN + Cl (hydrogen chloride) -> CCC(Cl)CC=CN: -11.6 | -0.9 | 0.7
O=CC(C=CC(=O)O)C(F)(F)F + OO (hydrogen peroxide) -> O=C(O)C=CC(C(=O)O)C(F)(F)F + O (water): -86.8 | -85.7 | 62.8
O=CC(C=CC(=O)O)C(F)(F)F + Cl (hydrogen chloride) -> O=CC(C(Cl)CC(=O)O)C(F)(F)F: -11.7 | -0.4 | 0.3
CN(C)c1nccc(C(=O)O)n1 + O[N+](=O)[O-] (nitric acid) -> CN(C)c1nc(C(=O)O)cc([N+](=O)[O-])n1 + O (water): -26.4 | -25.2 | 18.5
CN(C)c1nccc(C(=O)O)n1 + O[N+](=O)[O-] (nitric acid) -> CN(C)c1ncc([N+](=O)[O-])c(C(=O)O)n1 + O (water): -20.9 | -19.9 | 14.6
O=CCOC=CCc1ccccc1 + BrBr (bromine) -> O=CCOC(Br)C(Br)Cc1ccccc1: -28.5 | -15.9 | 11.7
O=CCOC=CCc1ccccc1 + O (water) -> O=CCOC(O)CCc1ccccc1: -16.5 | -3.9 | 2.9
COCC(O)(Cc1ccc(C#N)cc1)OC + C (methane) -> CCOC + COC(O)Cc1ccc(C#N)cc1: 5.4 | 2.4 | -1.8
COCC(O)(Cc1ccc(C#N)cc1)OC + ClCl (chlorine) -> COC(O)(COCCl)Cc1ccc(C#N)cc1 + Cl (hydrogen chloride): -31.6 | -30.4 | 22.3
CSc1csnn1 + OO (hydrogen peroxide) -> CS(=O)c1csnn1 + O (water): -49.0 | -47.5 | 34.8
CSc1csnn1 + ClCl (chlorine) -> ClCSc1csnn1 + Cl (hydrogen chloride): -26.2 | -25.6 | 18.7
C=CC(O)C(=O)OCNC(C)=O + ClCl (chlorine) -> C=CC(O)(Cl)C(=O)OCNC(C)=O + Cl (hydrogen chloride): -28.6 | -28.1 | 20.6
C=CC(O)C(=O)OCNC(C)=O + Br (hydrogen bromide) -> CC(=O)NCOC(=O)C(O)CCBr: -18.1 | -6.8 | 5.0
CCOc1cc(S)c2ccccc2c1 + ClCl (chlorine) -> CCOc1cc(S)c2cccc(Cl)c2c1 + Cl (hydrogen chloride): -29.6 | -29.0 | 21.2
CCOc1cc(S)c2ccccc2c1 + ClCl (chlorine) -> Sc1cc(OCCCl)cc2ccccc12 + Cl (hydrogen chloride): -26.4 | -25.8 | 18.9
C=Cc1ccc2cccc(C3CC3)c2c1 + ClCl (chlorine) -> C=Cc1cc2c(C3CC3)cccc2cc1Cl + Cl (hydrogen chloride): -28.3 | -27.5 | 20.2
C=Cc1ccc2cccc(C3CC3)c2c1 + ClCl (chlorine) -> C=Cc1ccc2cc(Cl)cc(C3CC3)c2c1 + Cl (hydrogen chloride): -29.8 | -29.3 | 21.4
CC(C)(Br)CCN + N (ammonia) -> CC(C)(N)CCN + Br (hydrogen bromide): 4.6 | 5.9 | -4.4
CC(C)(Br)CCN -> C=C(C)CCN + Br (hydrogen bromide): 18.4 | 7.4 | -5.4
SC1CCCC1 (mercaptocyclopentane) + ClCl (chlorine) -> SC1(Cl)CCCC1 + Cl (hydrogen chloride): -31.1 | -30.2 | 22.2
SC1CCCC1 (mercaptocyclopentane) + ClCl (chlorine) -> SC1CCC(Cl)C1 + Cl (hydrogen chloride): -31.5 | -30.8 | 22.6